**Calculated electron affinities of radicals (isolated molecules, 298.15 K, machine-learned potential, ±0.6 kcal/mol)**

| radical | anion | electron affinity (kcal/mol) |
| --- | --- | --- |
| C[N]C1CCC(S(N)(=O)=O)CC(C(F)F)C1 | C[N-]C1CCC(S(N)(=O)=O)CC(C(F)F)C1 | 34.2 |
| CNC1CC[C](S(N)(=O)=O)CC(C(F)F)C1 | CNC1CC[C-](S(N)(=O)=O)CC(C(F)F)C1 | 44.6 |
| CNC1CCC(S([NH])(=O)=O)CC(C(F)F)C1 | CNC1CCC(S([NH-])(=O)=O)CC(C(F)F)C1 | 80.8 |
| CNC1CCC([S])CO1 | CNC1CCC([S-])CO1 | 53.8 |
| CNC1CCC([S])CS1 | CNC1CCC([S-])CS1 | 56.0 |